Isomers of C9H9N3, computed (gas phase, 298.15 K, from a machine-learned potential, ±0.2 kcal/mol)

isomer: enthalpy above the lowest of these (kcal/mol)
[N-]=[N+]=N/C=C\Cc1ccccc1: 0.0
[N-]=[N+]=N/C=C/Cc1ccccc1: 0.2